Computed tautomers (gas phase, 298.15 K, ±0.02 eV):

tautomer A	tautomer B	ΔH (A to B) (eV)	ΔG (A to B) (eV)
O=C1NC(=O)C(CF)C1Br	OC1=NC(O)=C(CF)C1Br	1.287	1.264
O=C1NC(=O)C(CF)C1Br	O=C1NC(O)=C(Br)C1CF	0.921	0.888
O=C1NC(=O)C(CF)C1Br	OC1=NC(O)=C(Br)C1CF	1.397	1.383
O=C1NC(=O)C(CF)C1Br	Oc1[nH]c(O)c(CF)c1Br	1.422	1.372
O=C1NC(=O)C(CF)C1CO	OCC1C(O)=NC(O)=C1CF	1.335	1.339
O=C1NC(=O)C(CF)C1CO	O=C1NC(O)=C(CF)C1CO	0.966	0.958
O=C1NC(=O)C(CF)C1CO	O=C1NC(O)=C(CO)C1CF	0.944	0.914
O=C1NC(=O)C(CF)C1CO	O=C1N=C(O)C(CO)C1CF	0.760	0.752
O=C1NC(=O)C(CO)C1Br	O=C1NC(O)=C(CO)C1Br	0.815	0.785
O=C1NC(=O)C(CO)C1Br	OCc1c(O)[nH]c(O)c1Br	1.398	1.368
O=C1NC(=O)C(CO)C1Br	O=C1N=C(O)C(Br)C1CO	0.696	0.728
O=C1NC(=O)C(CO)C1Br	O=C1NC(O)=C(Br)C1CO	0.876	0.873
O=C1NC(=O)C(S)C1[SiH3]	Oc1[nH]c(O)c(S)c1[SiH3]	1.135	1.123
O=C1NC(=O)C(S)C1[SiH3]	OC1=NC(O)=C(S)C1[SiH3]	1.203	1.192
O=C1NC(=O)C(S)C1[SiH3]	OC1=C([SiH3])C(=S)C(O)N1	1.133	1.142
O=C1NC(=O)C(S)C1[SiH3]	O=C1N=C(O)C([SiH3])C1S	0.694	0.697
O=C1NC(=O)C([N+](=O)[O-])C1Cl	[O-][N+](O)=C1C(O)=NC(O)=C1Cl	1.377	1.394
O=C1NC(=O)C([N+](=O)[O-])C1Cl	O=C1N=C(O)C([N+](=O)[O-])C1Cl	0.655	0.657
O=C1NC(=O)C([N+](=O)[O-])C1Cl	O=[N+]([O-])c1c(O)[nH]c(O)c1Cl	0.897	0.905
O=C1NC(=O)C([N+](=O)[O-])C1Cl	O=[N+]([O-])C1C(O)=NC(O)=C1Cl	1.319	1.306
O=C1NC(=O)C([N+](=O)[O-])C1OC(F)(F)F	O=C1N=C(O)C(OC(F)(F)F)C1=[N+]([O-])O	0.882	0.906
O=C1NC(=O)C([N+](=O)[O-])C1OC(F)(F)F	O=[N+]([O-])C1=C(O)N=C(O)C1OC(F)(F)F	0.958	0.980
O=C1NC(=O)C([N+](=O)[O-])C1OC(F)(F)F	O=C1N=C(O)C(=[N+]([O-])O)C1OC(F)(F)F	1.053	1.062
O=C1NC(=O)C([N+](=O)[O-])C1OC(F)(F)F	O=C1NC(=O)C(OC(F)(F)F)C1=[N+]([O-])O	0.251	0.271
O=C1NC(=O)C([SiH3])C1F	O=C1NC(O)=C(F)C1[SiH3]	1.112	1.071
O=C1NC(=O)C([SiH3])C1F	O=C1N=C(O)C([SiH3])C1F	0.692	0.697
O=C1NC(=O)C([SiH3])C1F	Oc1[nH]c(O)c([SiH3])c1F	1.443	1.386
O=C1NC(=O)C([SiH3])C1F	O=C1N=C(O)C(F)C1[SiH3]	0.665	0.668
O=C1NC(=O)C(c2ccc([N+](=O)[O-])cc2)C1S	O=[N+]([O-])c1ccc(-c2c(O)[nH]c(O)c2S)cc1	1.079	1.069
O=C1NC(=O)C(c2ccc([N+](=O)[O-])cc2)C1S	O=[N+]([O-])c1ccc(C2=C(O)N=C(O)C2S)cc1	1.061	1.072
O=C1NC(=O)C(c2ccc([N+](=O)[O-])cc2)C1S	O=C1N=C(O)C(c2ccc([N+](=O)[O-])cc2)C1S	0.673	0.679
O=C1NC(=O)C(c2ccc([N+](=O)[O-])cc2)C1S	O=C1N=C(O)C(S)C1c1ccc([N+](=O)[O-])cc1	0.699	0.705